**Proton affinities, computed (isolated molecules, 298.15 K, ±2 kJ/mol)**

CC(C)c1ccc(C(N)=O)s1

ion formed: atom; proton affinity (kJ/mol)
CC(C)c1ccc(C(N)=[OH+])s1: O; 905.2

CCc1ccc(C(=O)O)s1

CCc1ccc(C(O)=[OH+])s1: O; 847.0

CCc1ccc(C=O)s1

CCc1ccc(C=[OH+])s1: O; 868.7

CN(C)c1ccc(C(F)(F)F)s1

C[NH+](C)c1ccc(C(F)(F)F)s1: N; 884.7

CN(C)c1ccc(C(N)=O)s1

CN(C)c1ccc(C(N)=[OH+])s1: O; 945.0
C[NH+](C)c1ccc(C(N)=O)s1: N; 905.8

CN(C)c1ccc(CO)s1

C[NH+](C)c1ccc(CO)s1: N; 924.9

CN(C)c1ccc(F)s1

C[NH+](C)c1ccc(F)s1: N; 906.3

CN(C)c1ccc(N(C)C)s1

CN(C)c1ccc([NH+](C)C)s1: N; 950.2